Computed vibrations (gas phase, harmonic):

N[C@H]1CCC[C@]2(Cl)[C@@H](CC1)C[C@@H]2C(F)F, C11H18ClF2N:

Frequencies (harmonic, cm-1): 44, 80, 93, 94, 145, 163, 196, 226, 238, 259, 276, 301, 330, 346, 366, 374, 404, 442, 479, 518, 533, 541, 571, 680, 718, 776, 815, 844, 856, 860, 889, 909, 928, 980, 995, 1010, 1024, 1044, 1057, 1071, 1087, 1104, 1116, 1123, 1146, 1164, 1172, 1178, 1218, 1223, 1250, 1251, 1268, 1278, 1287, 1312, 1321, 1345, 1349, 1352, 1369, 1397, 1402, 1406, 1414, 1420, 1422, 1427, 1481, 1485, 1489, 1490, 1495, 1500, 1659, 2970, 3019, 3022, 3029, 3031, 3039, 3054, 3062, 3069, 3075, 3079, 3081, 3085, 3096, 3109, 3144, 3491, 3578
Zero-point energy: 178.6 kcal/mol
Entropy at 298.15 K (vibrations below 60 cm^-1 counted as 60): 497.8 J/(mol K)
Rotational constants (GHz): 0.907, 0.333, 0.329

N[C@H]1CCC[C@@]2(Cl)[C@H](CC1)C[C@H]2C(F)F, C11H18ClF2N:

Frequencies (harmonic, cm-1): 68, 77, 92, 115, 137, 161, 198, 235, 264, 271, 281, 307, 320, 334, 360, 391, 416, 451, 477, 487, 532, 573, 585, 642, 685, 727, 812, 831, 839, 866, 896, 911, 934, 959, 986, 1002, 1021, 1038, 1069, 1083, 1096, 1106, 1124, 1130, 1139, 1171, 1180, 1199, 1212, 1226, 1238, 1261, 1266, 1281, 1296, 1311, 1317, 1328, 1351, 1375, 1389, 1394, 1398, 1405, 1411, 1420, 1435, 1449, 1474, 1480, 1489, 1490, 1495, 1503, 1667, 3004, 3014, 3017, 3021, 3028, 3031, 3048, 3050, 3075, 3076, 3078, 3081, 3084, 3103, 3113, 3138, 3492, 3577
Zero-point energy: 178.6 kcal/mol
Entropy at 298.15 K (vibrations below 60 cm^-1 counted as 60): 494.7 J/(mol K)
Rotational constants (GHz): 0.902, 0.352, 0.336

N[C@H]1CCC[C@@]2(SCc3ncc(Cl)nc3B(O)O)CCCCC[C@H]12, C16H25BClN3O2S:

Frequencies (harmonic, cm-1): 18, 26, 33, 61, 77, 78, 86, 98, 132, 143, 152, 158, 175, 207, 231, 238, 264, 280, 286, 302, 327, 335, 343, 353, 365, 374, 410, 423, 428, 450, 462, 496, 511, 523, 542, 546, 554, 568, 582, 591, 664, 687, 707, 739, 757, 759, 776, 836, 840, 844, 854, 878, 890, 909, 922, 927, 938, 947, 970, 975, 1000, 1020, 1029, 1051, 1064, 1068, 1079, 1094, 1101, 1109, 1130, 1133, 1137, 1149, 1151, 1183, 1186, 1200, 1216, 1227, 1243, 1249, 1253, 1257, 1284, 1297, 1310, 1319, 1330, 1337, 1349, 1355, 1365, 1374, 1378, 1388, 1390, 1393, 1396, 1410, 1420, 1425, 1444, 1471, 1475, 1485, 1490, 1492, 1494, 1497, 1499, 1511, 1515, 1569, 1587, 1654, 2946, 2994, 3000, 3011, 3018, 3025, 3032, 3036, 3040, 3046, 3056, 3059, 3060, 3071, 3075, 3079, 3085, 3094, 3115, 3157, 3199, 3473, 3566, 3767, 3849
Zero-point energy: 258.7 kcal/mol
Entropy at 298.15 K (vibrations below 60 cm^-1 counted as 60): 666.5 J/(mol K)
Rotational constants (GHz): 0.341, 0.115, 0.101

N[C@H]1CCC[C@@]2(SCc3ncc(Cl)nc3B(O)O)CCCCC[C@@H]12, C16H25BClN3O2S:

Frequencies (harmonic, cm-1): 8, 21, 32, 40, 71, 81, 102, 113, 130, 146, 153, 163, 189, 207, 232, 248, 275, 283, 307, 309, 322, 334, 341, 342, 364, 371, 394, 424, 428, 444, 456, 480, 502, 507, 544, 553, 562, 584, 603, 649, 665, 685, 703, 743, 758, 759, 799, 830, 837, 846, 859, 877, 888, 908, 915, 927, 935, 937, 960, 973, 981, 1006, 1026, 1035, 1062, 1072, 1075, 1092, 1096, 1100, 1120, 1127, 1136, 1148, 1170, 1173, 1181, 1199, 1214, 1222, 1242, 1248, 1263, 1281, 1292, 1294, 1304, 1324, 1328, 1337, 1339, 1355, 1372, 1380, 1386, 1390, 1396, 1398, 1402, 1407, 1420, 1442, 1444, 1472, 1478, 1482, 1484, 1490, 1492, 1493, 1500, 1504, 1507, 1568, 1587, 1653, 2988, 3009, 3010, 3012, 3014, 3023, 3025, 3038, 3040, 3044, 3060, 3064, 3066, 3068, 3077, 3082, 3087, 3092, 3097, 3166, 3198, 3485, 3572, 3772, 3851
Zero-point energy: 258.8 kcal/mol
Entropy at 298.15 K (vibrations below 60 cm^-1 counted as 60): 662.5 J/(mol K)
Rotational constants (GHz): 0.354, 0.115, 0.099